**Computed conformers (gas phase, atoms numbered as in the SMILES, hydrogens last, ±0.1 kcal/mol)**

CSc1cnc(NC[C@H]2CCC[C@@H]3CCO[C@@H]32)cn1

conformer: shape | relative energy (kcal/mol)
- 1: C1-S2-C3-C4 -179°; N5-C6-N7-C8 14°; C6-N7-C8-C9 180°; N7-C8-C9-C10 174°; C8 on C9 equatorial; C14 on C13 axial; O16 on C17 equatorial; hydrogen bond N7-H···O16 2.01 Å | 0.00
- 2: C1-S2-C3-C4 -179°; N5-C6-N7-C8 -22°; C6-N7-C8-C9 -69°; N7-C8-C9-C10 170°; C8 on C9 equatorial; C14 on C13 axial; O16 on C17 equatorial; hydrogen bond N7-H···O16 2.28 Å | 0.05
- 3: C1-S2-C3-C4 -174°; N5-C6-N7-C8 -22°; C6-N7-C8-C9 -72°; N7-C8-C9-C10 167°; C8 on C9 equatorial; C14 on C13 axial; O16 on C17 equatorial; hydrogen bond N7-H···O16 2.25 Å | 0.05
- 4: C1-S2-C3-C4 179°; N5-C6-N7-C8 -160°; C6-N7-C8-C9 63°; N7-C8-C9-C10 57°; C8 on C9 axial; C14 on C13 equatorial; O16 on C17 axial | 2.71
- 5: C1-S2-C3-C4 -180°; N5-C6-N7-C8 15°; C6-N7-C8-C9 -179°; N7-C8-C9-C10 60°; C8 on C9 axial; C14 on C13 equatorial; O16 on C17 axial | 3.00

CCOC(=S)CC=O

- 1: C1-C2-O3-C4 -179°; C2-O3-C4-S5 0°; O3-C4-C6-C7 109°; C4-C6-C7-O8 -132° | 0.00
- 2: C1-C2-O3-C4 178°; C2-O3-C4-S5 3°; O3-C4-C6-C7 77°; C4-C6-C7-O8 -1° | 0.36
- 3: C1-C2-O3-C4 -86°; C2-O3-C4-S5 -1°; O3-C4-C6-C7 -105°; C4-C6-C7-O8 127° | 0.57
- 4: C1-C2-O3-C4 87°; C2-O3-C4-S5 -2°; O3-C4-C6-C7 -75°; C4-C6-C7-O8 0° | 1.14
- 5: C1-C2-O3-C4 -173°; C2-O3-C4-S5 179°; O3-C4-C6-C7 88°; C4-C6-C7-O8 -117° | 7.27

CC(=O)Nc1cccc(/C=C/C(C)(C)C)c1

- 1: C1-C2-N4-C5 -178°; C2-N4-C5-C6 -179°; C8-C9-C10-C11 169°; C10-C11-C12-C13 -122° | 0.00
- 2: C1-C2-N4-C5 -177°; C2-N4-C5-C6 178°; C8-C9-C10-C11 -7°; C10-C11-C12-C13 0° | 0.34
- 3: C1-C2-N4-C5 177°; C2-N4-C5-C6 4°; C8-C9-C10-C11 10°; C10-C11-C12-C13 -1° | 0.40
- 4: C1-C2-N4-C5 178°; C2-N4-C5-C6 1°; C8-C9-C10-C11 163°; C10-C11-C12-C13 -121° | 0.43
- 5: C1-C2-N4-C5 -180°; C2-N4-C5-C6 -3°; C8-C9-C10-C11 162°; C10-C11-C12-C13 -121° | 0.54

O=C(OCCc1ncc(S(=O)(=O)C2CC2)[nH]1)C1CCCCC1

- 1: O1-C2-O3-C4 2°; C2-O3-C4-C5 179°; O3-C4-C5-C6 -64°; C4-C5-C6-N7 -127°; C8-C9-S10-O11 163°; C2 on C17 equatorial | 0.00
- 2: O1-C2-O3-C4 1°; C2-O3-C4-C5 -110°; O3-C4-C5-C6 65°; C4-C5-C6-N7 -162°; C8-C9-S10-O11 151°; C2 on C17 axial; hydrogen bond N16-H···O1 1.93 Å | 0.05
- 3: O1-C2-O3-C4 -7°; C2-O3-C4-C5 -92°; O3-C4-C5-C6 59°; C4-C5-C6-N7 -91°; C8-C9-S10-O11 -31°; C2 on C17 equatorial | 1.43
- 4: O1-C2-O3-C4 0°; C2-O3-C4-C5 80°; O3-C4-C5-C6 173°; C4-C5-C6-N7 47°; C8-C9-S10-O11 -30°; C2 on C17 equatorial | 5.19
- 5: O1-C2-O3-C4 3°; C2-O3-C4-C5 -177°; O3-C4-C5-C6 -63°; C4-C5-C6-N7 -140°; C8-C9-S10-O11 24° | 5.44